Enthalpies of isomers (calculated, isolated molecules, 298.15 K)

C17H16N4O2S (±0.015 eV):

| isomer | relative enthalpy (eV) |
| --- | --- |
| C[C@H](/N=C/c1ccc2ncncc2c1)c1ccccc1S(N)(=O)=O | 0.000 |
| C[C@H](/N=C\c1ccc2ncncc2c1)c1ccccc1S(N)(=O)=O | 0.268 |

C11H13NO (±0.02 eV):

| isomer | relative enthalpy (eV) |
| --- | --- |
| CC[C@H](O)Cc1ccc(C#N)cc1 | 0.000 |
| CC(=O)C(=N)Cc1ccc(C)cc1 | 0.058 |
| C=C(C)CC(=O)c1ccc(N)cc1 | 0.183 |
| C=C(C)C(=O)Cc1ccc(N)cc1 | 0.267 |
| C=CCC(=O)Cc1ccc(N)cc1 | 0.445 |
| Nc1ccc(C(=O)CC2CC2)cc1 | 0.594 |
| O=C(CC1CCC1)c1ccncc1 | 0.913 |
| C=C(C)C(=N)COc1ccccc1 | 1.071 |
| C=CCC(=N)COc1ccccc1 | 1.269 |
| Cc1ccc(CC(=N)[C@H]2CO2)cc1 | 1.316 |
| CC#CC[C@H](N)Oc1ccccc1 | 1.669 |
| O/N=C(\Cc1ccccc1)C1CC1 | 2.227 |

C11H12O (±0.02 eV):

| isomer | relative enthalpy (eV) |
| --- | --- |
| C=COCC(=C)c1ccccc1 | 0.000 |
| Cc1ccc(CC#CCO)cc1 | 0.313 |
| CC#CCc1ccc(OC)cc1 | 0.508 |
| C(#CC1CCC1)Cc1ccco1 | 1.576 |

C8H13FN2OS (±0.01 eV):

| isomer | relative enthalpy (eV) |
| --- | --- |
| C#C[C@H]1COC[C@H](NN)[C@@]1(F)SC | 0.000 |
| C#C[C@H]1COC[C@H](NN)[C@]1(F)SC | 0.007 |
| C#C[C@H]1COC[C@@H](NN)[C@]1(F)SC | 0.026 |
| C#C[C@H]1COC[C@@H](NN)[C@@]1(F)SC | 0.053 |

C10H8Cl2 (±0.02 eV):

| isomer | relative enthalpy (eV) |
| --- | --- |
| C=C(Cl)/C=C/c1ccc(Cl)cc1 | 0.000 |
| Cl/C=C\C=C\c1ccc(Cl)cc1 | 0.010 |
| Clc1ccc(C2=C[C@H](Cl)C2)cc1 | 0.370 |
| C#C[C@H](Cl)Cc1ccc(Cl)cc1 | 0.930 |

C4H6F3NO (±0.008 eV):

| isomer | relative enthalpy (eV) |
| --- | --- |
| C/N=C/COC(F)(F)F | 0.000 |
| C/N=C\COC(F)(F)F | 0.151 |